## Calculated conformers (isolated molecules, atoms numbered as in the SMILES, hydrogens last, ±0.1 kcal/mol)

### COC(S)(COc1ccccc1)OC

{"conformer": "1", "shape": "C1-O2-C3-S4 63°; O2-C3-S4-H18 180°; O2-C3-C5-O6 175°; C3-C5-O6-C7 -180°; C5-O6-C7-C8 179°", "energy_above_the_lowest_kcal_per_mol": 0.00}
{"conformer": "2", "shape": "C1-O2-C3-S4 -180°; O2-C3-S4-H18 -172°; O2-C3-C5-O6 167°; C3-C5-O6-C7 105°; C5-O6-C7-C8 -21°", "energy_above_the_lowest_kcal_per_mol": 1.13}
{"conformer": "3", "shape": "C1-O2-C3-S4 -65°; O2-C3-S4-H18 167°; O2-C3-C5-O6 -180°; C3-C5-O6-C7 180°; C5-O6-C7-C8 -180°", "energy_above_the_lowest_kcal_per_mol": 1.34}
{"conformer": "4", "shape": "C1-O2-C3-S4 -67°; O2-C3-S4-H18 138°; O2-C3-C5-O6 -58°; C3-C5-O6-C7 100°; C5-O6-C7-C8 -17°", "energy_above_the_lowest_kcal_per_mol": 1.42}

### COC(S)(Cc1ccccc1)OC

{"conformer": "1", "shape": "C1-O2-C3-S4 68°; O2-C3-S4-H17 -172°; O2-C3-C5-C6 -179°; C3-C5-C6-C7 75°; O2-C3-O12-C13 -52°", "energy_above_the_lowest_kcal_per_mol": 0.00}
{"conformer": "2", "shape": "C1-O2-C3-S4 174°; O2-C3-S4-H17 54°; O2-C3-C5-C6 -65°; C3-C5-C6-C7 70°; O2-C3-O12-C13 56°", "energy_above_the_lowest_kcal_per_mol": 0.81}
{"conformer": "3", "shape": "C1-O2-C3-S4 -70°; O2-C3-S4-H17 -61°; O2-C3-C5-C6 -67°; C3-C5-C6-C7 -107°; O2-C3-O12-C13 -178°", "energy_above_the_lowest_kcal_per_mol": 1.11}
{"conformer": "4", "shape": "C1-O2-C3-S4 24°; O2-C3-S4-H17 174°; O2-C3-C5-C6 179°; C3-C5-C6-C7 103°; O2-C3-O12-C13 55°", "energy_above_the_lowest_kcal_per_mol": 1.78}
{"conformer": "5", "shape": "C1-O2-C3-S4 175°; O2-C3-S4-H17 -25°; O2-C3-C5-C6 70°; C3-C5-C6-C7 69°; O2-C3-O12-C13 56°", "energy_above_the_lowest_kcal_per_mol": 2.02}

### COC([SiH3])(CC(C)=O)OC

{"conformer": "1", "shape": "C1-O2-C3-Si4 177°; O2-C3-C5-C6 175°; C3-C5-C6-C7 116°; O2-C3-O9-C10 -64°", "energy_above_the_lowest_kcal_per_mol": 0.00}
{"conformer": "2", "shape": "C1-O2-C3-Si4 -53°; O2-C3-C5-C6 72°; C3-C5-C6-C7 -147°; O2-C3-O9-C10 60°", "energy_above_the_lowest_kcal_per_mol": 0.02}
{"conformer": "3", "shape": "C1-O2-C3-Si4 -175°; O2-C3-C5-C6 63°; C3-C5-C6-C7 -82°; O2-C3-O9-C10 -62°", "energy_above_the_lowest_kcal_per_mol": 2.12}
{"conformer": "4", "shape": "C1-O2-C3-Si4 -55°; O2-C3-C5-C6 -42°; C3-C5-C6-C7 72°; O2-C3-O9-C10 63°", "energy_above_the_lowest_kcal_per_mol": 2.68}
{"conformer": "5", "shape": "C1-O2-C3-Si4 -171°; O2-C3-C5-C6 31°; C3-C5-C6-C7 67°; O2-C3-O9-C10 -62°", "energy_above_the_lowest_kcal_per_mol": 3.34}